Reaction energies, calculated (isolated molecules, 298.15 K, ±0.8 kcal/mol)

reaction: reaction enthalpy (kcal/mol) | Gibbs energy of reaction (kcal/mol)
FC(F)(F)c1ccc(S)nc1 + nitric acid, O[N+](=O)[O-] = O=[N+]([O-])c1cc(C(F)(F)F)cnc1S + water, O: -24.8 | -22.9
FC(F)(F)c1ccc(S)nc1 + nitric acid, O[N+](=O)[O-] = O=[N+]([O-])c1cc(S)ncc1C(F)(F)F + water, O: -20.1 | -18.4
FC(F)(F)c1ccc(S)nc1 + methane, C = Cc1ccc(S)nc1 + fluoroform, FC(F)F: 3.9 | 1.7
FC(F)(F)c1ccc(S)nc1 + chlorine, ClCl = FC(F)(F)c1cnc(S)cc1Cl + hydrogen chloride, Cl: -26.2 | -25.5
FC(F)(F)c1ccc(S)nc1 + chlorine, ClCl = FC(F)(F)c1ccc(S)nc1Cl + hydrogen chloride, Cl: -27.6 | -26.8
Fc1ccc(-c2ccccc2)nc1 + chlorine, ClCl = Fc1ccc(-c2cccc(Cl)c2)nc1 + hydrogen chloride, Cl: -29.4 | -28.8
Fc1ccc(-c2ccccc2)nc1 + nitric acid, O[N+](=O)[O-] = O=[N+]([O-])c1nc(-c2ccccc2)ccc1F + water, O: -23.4 | -22.0
Fc1ccc(-c2ccccc2)nc1 + chlorine, ClCl = Fc1cnc(-c2ccccc2)cc1Cl + hydrogen chloride, Cl: -26.8 | -26.1
Fc1ccc(-c2ccccc2)nc1 + nitric acid, O[N+](=O)[O-] = O=[N+]([O-])c1cc(-c2ccccc2)ncc1F + water, O: -21.6 | -20.1